Bonds broken and formed (computed, gas phase, 298.15 K, bond dissociation enthalpies in kcal/mol, ±0.6 kcal/mol)

O=C(OCCO)c1cccc([N+](=O)[O-])c1 + hydrogen, [H][H] -> ethanol, CCO + O=C(O)c1cccc([N+](=O)[O-])c1; broken C-O in O=C(OCCO)c1cccc([N+](=O)[O-])c1 91.7, H-H in hydrogen, [H][H] 104.1; formed C-H in ethanol, CCO 101.9, O-H in O=C(O)c1cccc([N+](=O)[O-])c1 110.8; ΔH 195.8 - 212.7 = -16.9 kcal/mol